Relaxed molecules, computed positions (nm). Atoms in the order of the SMILES, hydrogens last

## O=C(CC(F)F)C[C@@H](O)CCl

atom  x (nm)   y (nm)   z (nm)
O1    0.0297   -0.1115  -0.0823
C2    -0.0394  -0.0268  -0.0293
C3    -0.1567  0.0350   -0.1019
C4    -0.2092  -0.0534  -0.2118
F5    -0.3031  0.0143   -0.2829
F6    -0.2706  -0.1614  -0.1570
C7    -0.0131  0.0231   0.1105
C8    0.1279   -0.0043  0.1611
O9    0.1556   -0.1426  0.1684
C10   0.2366   0.0627   0.0779
Cl11  0.2143   0.2400   0.0718
H12   -0.1225  0.1295   -0.1448
H13   -0.2376  0.0580   -0.0327
H14   -0.1326  -0.0891  -0.2802
H15   -0.0364  0.1295   0.1155
H16   -0.0847  -0.0279  0.1758
H17   0.1351   0.0335   0.2630
H18   0.1374   -0.1786  0.0807
H19   0.2360   0.0265   -0.0245
H20   0.3334   0.0437   0.1228

Double bond: O1=C2

## NC(=O)[C@@H]1C(=O)NC(=O)[C@H]1CF

atom  x (nm)   y (nm)   z (nm)
N1    -0.0370  -0.1213  0.2541
C2    -0.0136  -0.0098  0.1819
O3    0.0161   0.0981   0.2295
C4    -0.0343  -0.0250  0.0313
C5    0.0203   -0.1538  -0.0283
O6    0.0045   -0.2662  0.0131
N7    0.0909   -0.1200  -0.1413
C8    0.0983   0.0167   -0.1658
O9    0.1515   0.0668   -0.2612
C10   0.0299   0.0871   -0.0499
C11   -0.0658  0.1932   -0.0982
F12   -0.1698  0.1322   -0.1674
H13   -0.0208  -0.1168  0.3530
H14   -0.0434  -0.2102  0.2072
H15   -0.1422  -0.0276  0.0141
H16   0.1330   -0.1888  -0.2016
H17   0.1068   0.1365   0.0099
H18   -0.1085  0.2473   -0.0141
H19   -0.0158  0.2617   -0.1665

Double bonds: C2=O3, C5=O6, C8=O9

## CC(C)[C@@H](F)Cc1ccc(C(F)(F)F)cc1

atom  x (nm)   y (nm)   z (nm)
C1    -0.2290  0.1398   0.0858
C2    -0.1221  0.0679   0.1674
C3    -0.1708  0.0438   0.3099
C4    0.0067   0.1480   0.1687
F5    0.1005   0.0797   0.2472
C6    0.0706   0.1745   0.0330
C7    0.0879   0.0521   -0.0530
C8    0.0178   0.0390   -0.1727
C9    0.0320   -0.0739  -0.2524
C10   0.1175   -0.1756  -0.2121
C11   0.1370   -0.2958  -0.2995
F12   0.2382   -0.2784  -0.3860
F13   0.0283   -0.3231  -0.3725
F14   0.1657   -0.4053  -0.2283
C15   0.1888   -0.1641  -0.0933
C16   0.1742   -0.0508  -0.0146
H17   -0.2453  0.2409   0.1239
H18   -0.3237  0.0863   0.0928
H19   -0.2027  0.1469   -0.0195
H20   -0.1003  -0.0285  0.1207
H21   -0.2615  -0.0166  0.3093
H22   -0.0956  -0.0075  0.3692
H23   -0.1941  0.1386   0.3587
H24   -0.0105  0.2438   0.2189
H25   0.0102   0.2482   -0.0198
H26   0.1676   0.2206   0.0521
H27   -0.0489  0.1182   -0.2044
H28   -0.0231  -0.0828  -0.3449
H29   0.2550   -0.2437  -0.0624
H30   0.2293   -0.0423  0.0779

Aromatic bonds: C7:C8, C7:C16, C8:C9, C9:C10, C10:C15, C15:C16

## O=C(/C=C/Br)Cc1ccccc1

atom  x (nm)   y (nm)   z (nm)
O1    0.2197   -0.0381  0.2071
C2    0.1450   0.0317   0.1417
C3    0.0285   0.1021   0.2021
C4    0.0081   0.0943   0.3334
Br5   -0.1339  0.1805   0.4195
C6    0.1634   0.0513   -0.0076
C7    0.0463   -0.0065  -0.0830
C8    -0.0449  0.0754   -0.1493
C9    -0.1540  0.0206   -0.2159
C10   -0.1731  -0.1170  -0.2168
C11   -0.0825  -0.1996  -0.1508
C12   0.0263   -0.1446  -0.0842
H13   -0.0373  0.1590   0.1379
H14   0.0725   0.0373   0.3987
H15   0.2566   0.0028   -0.0357
H16   0.1714   0.1582   -0.0283
H17   -0.0300  0.1827   -0.1492
H18   -0.2237  0.0855   -0.2671
H19   -0.2577  -0.1597  -0.2687
H20   -0.0967  -0.3067  -0.1513
H21   0.0964   -0.2090  -0.0326

Double bonds: O1=C2, C3=C4
Aromatic bonds: C7:C8, C7:C12, C8:C9, C9:C10, C10:C11, C11:C12